# Deprotonation enthalpy by substituent, calculated (gas phase, 298.15 K, ±1.9 kJ/mol)

| substituent | molecule | product | deprotonation enthalpy (kJ/mol) |
| --- | --- | --- | --- |
| methylsulfonyl | CS(=O)(=O)C1CCC(=O)CC1 | CS(=O)(=O)C1C[CH-]C(=O)CC1 | 1492.0 |
| fluoro | O=C1CCC(F)CC1 | O=C1[CH-]CC(F)CC1 | 1518.2 |
| ethynyl | C#CC1CCC(=O)CC1 | C#CC1C[CH-]C(=O)CC1 | 1524.8 |
| hydroxymethyl | O=C1CCC(CO)CC1 | O=C1[CH-]CC(CO)CC1 | 1525.8 |
| methoxy | COC1CCC(=O)CC1 | COC1C[CH-]C(=O)CC1 | 1531.7 |